**Computed deprotonation enthalpies (isolated molecules, 298.15 K, from a machine-learned potential, ±0.02 eV)**

Oc1nc(C2CC2)c[nH]1

ion formed: atom, deprotonation enthalpy (eV)
[O-]c1nc(C2CC2)c[nH]1: O, 14.924
Oc1nc(C2CC2)c[n-]1: N, 15.065

O=S(=O)(CF)NCCO

O=S(=O)(CF)[N-]CCO: N, 14.508
O=S(=O)([CH-]F)NCCO: C, 15.721

C#CCNC(=O)c1cccc(F)c1

C#CC[N-]C(=O)c1cccc(F)c1: N, 14.914
[C-]#CCNC(=O)c1cccc(F)c1: C, 15.909

COC(=O)c1cc(S)cc(CN)c1

COC(=O)c1cc([S-])cc(CN)c1: S, 14.455
COC(=O)c1cc(S)cc(C[NH-])c1: N, 16.636

COC(=O)CNC(=O)OCC(=O)O

COC(=O)CNC(=O)OCC(=O)[O-]: O, 14.586
COC(=O)C[N-]C(=O)OCC(=O)O: N, 14.710
COC(=O)[CH-]NC(=O)OCC(=O)O: C, 15.173
COC(=O)CNC(=O)O[CH-]C(=O)O: C, 15.820

C#CCOC=CCF

[C-]#CCOC=CCF: C, 15.923

C=CC1CC(=O)N(NC(C)=O)C1

C=CC1CC(=O)N([N-]C(C)=O)C1: N, 14.959
C=CC1[CH-]C(=O)N(NC(C)=O)C1: C, 15.609
C=CC1CC(=O)N(NC([CH2-])=O)C1: C, 15.861

NC(=O)CC(=O)CC=O

NC(=O)CC(=O)[CH-]C=O: C, 14.090
NC(=O)[CH-]C(=O)CC=O: C, 14.342
[NH-]C(=O)CC(=O)CC=O: N, 14.991